Geometry, calculated (isolated molecules, Å, at the energy minimum):

16
C6H6BrF3
F -0.703 -0.794 3.271
H 1.064 2.685 -3.039
C 0.029 0.838 -0.620
F -2.187 -1.574 1.919
H 2.119 1.272 -3.016
F -0.524 -2.802 2.512
C -0.536 0.391 0.649
H 0.532 1.176 -3.780
C -0.118 -1.037 0.988
H -0.228 1.052 1.458
Br 1.782 -1.140 1.326
H -1.626 0.420 0.596
C 0.502 1.183 -1.673
C 1.084 1.601 -2.944
H -0.318 -1.711 0.160
C -0.874 -1.560 2.195

Structure: CC#CC[C@@H](Br)C(F)(F)F

21
C8H11BrO
H 1.748 -1.465 3.164
C 1.137 1.348 -0.454
H 0.594 -0.316 3.844
C -0.309 -0.570 -1.302
C -2.815 -0.618 -0.780
O -1.735 1.314 -1.662
C 1.362 0.213 1.950
H -2.704 -0.770 0.295
C 1.510 -0.407 3.264
C -1.634 0.167 -1.284
H 0.303 2.052 -0.453
H -2.848 -1.603 -1.244
H -3.733 -0.075 -0.977
C 0.868 0.343 -1.569
H 2.314 0.069 3.822
H 0.734 0.877 -2.505
Br 2.454 -0.768 -1.855
H -0.377 -1.338 -2.075
C 1.267 0.733 0.866
H 2.039 1.910 -0.691
H -0.173 -1.095 -0.354

Structure: CC#CC[C@@H](Br)CC(C)=O

21
C7H12BrN
C -1.175 0.232 1.580
H -2.574 1.796 -0.027
H -3.346 0.192 -0.086
H -1.859 -0.498 2.027
H 4.370 1.025 -0.010
C 3.526 1.231 -0.667
Br -2.172 -2.546 -0.163
C 1.583 -0.553 -0.285
N -1.244 0.205 0.131
H 0.472 -1.841 0.962
C 2.462 0.254 -0.459
H 3.170 2.237 -0.457
C -2.471 0.776 -0.391
H 3.882 1.203 -1.695
C 0.507 -1.523 -0.079
H -2.428 0.794 -1.478
H -0.161 0.031 1.914
H 0.686 -2.419 -0.670
C -0.843 -0.959 -0.495
H -1.451 1.228 1.919
H -0.934 -0.866 -1.571

Structure: CC#CC[C@@H](Br)N(C)C

15
C5H8BrN
Br -0.201 0.741 -2.722
H 0.839 -1.368 -0.683
C 1.296 0.458 -1.384
H 2.118 0.961 -1.879
H 1.798 1.193 0.534
H 0.636 2.203 -0.330
C -1.074 -0.073 1.172
H 1.837 -1.389 -2.002
N 1.597 -0.894 -1.157
C -0.181 0.508 0.607
C -2.175 -0.747 1.852
C 0.909 1.176 -0.100
H -2.880 -1.153 1.129
H -1.809 -1.565 2.469
H -2.710 -0.050 2.494

Structure: CC#CC[C@@H](N)Br